Heats of reaction, computed (isolated molecules, 298.15 K, ±0.8 kcal/mol)

reaction: type, heat of reaction (kcal/mol)
- COC(=O)c1cccnc1Cl + methane (C) ⇌ methyl formate (COC=O) + Cc1cccnc1Cl: exchange of groups with methane, 2.8
- COC(=O)c1cccnc1Cl + chlorine (ClCl) ⇌ COC(=O)c1c(Cl)ccnc1Cl + hydrogen chloride (Cl): chlorination of the aromatic ring, -27.0
- COC(=O)c1cccnc1Cl + chlorine (ClCl) ⇌ COC(=O)c1cc(Cl)cnc1Cl + hydrogen chloride (Cl): chlorination of the aromatic ring, -27.3
- COC(=O)c1cccnc1Cl + nitric acid (O[N+](=O)[O-]) ⇌ COC(=O)c1ccc([N+](=O)[O-])nc1Cl + water (O): nitration of the aromatic ring with nitric acid, -26.4
- COC(=O)c1cccnc1Cl + chlorine (ClCl) ⇌ O=C(OCCl)c1cccnc1Cl + hydrogen chloride (Cl): chlorination of a saturated carbon, -27.7
- COC(=O)c1cccnc1Cl + nitric acid (O[N+](=O)[O-]) ⇌ COC(=O)c1cc([N+](=O)[O-])cnc1Cl + water (O): nitration of the aromatic ring with nitric acid, -26.4
- COC(=O)c1cccnc1Cl + water (O) ⇌ methanol (CO) + O=C(O)c1cccnc1Cl: hydrolysis of the C(=O)-O bond, 5.5
- COC(=O)c1cccnc1F + chlorine (ClCl) ⇌ O=C(OCCl)c1cccnc1F + hydrogen chloride (Cl): chlorination of a saturated carbon, -27.6
- COC(=O)c1cccnc1F + chlorine (ClCl) ⇌ COC(=O)c1ccc(Cl)nc1F + hydrogen chloride (Cl): chlorination of the aromatic ring, -29.8
- COC(=O)c1cccnc1F + water (O) ⇌ methanol (CO) + O=C(O)c1cccnc1F: hydrolysis of the C(=O)-O bond, 5.3
- COC(=O)c1cccnc1F + nitric acid (O[N+](=O)[O-]) ⇌ COC(=O)c1cc([N+](=O)[O-])cnc1F + water (O): nitration of the aromatic ring with nitric acid, -26.3
- COC(=O)c1cccnc1F + methane (C) ⇌ methyl formate (COC=O) + Cc1cccnc1F: exchange of groups with methane, 4.8
- COC(=O)c1cccnc1F + nitric acid (O[N+](=O)[O-]) ⇌ COC(=O)c1ccc([N+](=O)[O-])nc1F + water (O): nitration of the aromatic ring with nitric acid, -26.1
- COC(=O)c1cccnc1F + chlorine (ClCl) ⇌ COC(=O)c1c(Cl)ccnc1F + hydrogen chloride (Cl): chlorination of the aromatic ring, -24.9
- COC(=O)c1cccnc1NC(C)=O + water (O) ⇌ acetic acid (CC(=O)O) + COC(=O)c1cccnc1N: hydrolysis of the C(=O)-N bond, -4.6
- COC(=O)c1cccnc1NC(C)=O + nitric acid (O[N+](=O)[O-]) ⇌ COC(=O)c1c([N+](=O)[O-])ccnc1NC(C)=O + water (O): nitration of the aromatic ring with nitric acid, -21.0
- COC(=O)c1cccnc1NC(C)=O + methane (C) ⇌ CC(=O)Nc1ncccc1C + methyl formate (COC=O): exchange of groups with methane, 9.6
- COC(=O)c1cccnc1NC(C)=O + nitric acid (O[N+](=O)[O-]) ⇌ COC(=O)c1cc([N+](=O)[O-])cnc1NC(C)=O + water (O): nitration of the aromatic ring with nitric acid, -28.4
- COC(=O)c1cccnc1NC(C)=O + water (O) ⇌ CC(=O)Nc1ncccc1C(=O)O + methanol (CO): hydrolysis of the C(=O)-O bond, 5.1
- COC(=O)c1cccnc1NC(C)=O + chlorine (ClCl) ⇌ CC(=O)Nc1ncccc1C(=O)OCCl + hydrogen chloride (Cl): chlorination of a saturated carbon, -26.3
- COC(=O)c1cccnc1NC(C)=O + chlorine (ClCl) ⇌ COC(=O)c1cc(Cl)cnc1NC(C)=O + hydrogen chloride (Cl): chlorination of the aromatic ring, -27.4
- COC(=O)c1cccnc1NC(C)=O + chlorine (ClCl) ⇌ COC(=O)c1ccc(Cl)nc1NC(C)=O + hydrogen chloride (Cl): chlorination of the aromatic ring, -31.1